# Calculated conformers (isolated molecules, atoms numbered as in the SMILES, hydrogens last, machine-learned potential, ±0.4 kJ/mol)

## C[C@@]1(Oc2ccccc2)C[C@]1(O[C@@H]1CCCCOC1)S(C)(=O)=O

conformer: shape, ΔE (kJ/mol)
- 1: C1-C2-O3-C4 91°; C2-O3-C4-C5 168°; C10-C11-O12-C13 -62°; C11-O12-C13-C14 -130°; C10-C11-S20-C21 -138°, 0.0
- 2: C1-C2-O3-C4 88°; C2-O3-C4-C5 -9°; C10-C11-O12-C13 -64°; C11-O12-C13-C14 -136°; C10-C11-S20-C21 -137°, 3.7
- 3: C1-C2-O3-C4 -74°; C2-O3-C4-C5 0°; C10-C11-O12-C13 -74°; C11-O12-C13-C14 172°; C10-C11-S20-C21 -163°, 9.7
- 4: C1-C2-O3-C4 91°; C2-O3-C4-C5 -13°; C10-C11-O12-C13 -64°; C11-O12-C13-C14 -134°; C10-C11-S20-C21 -137°, 10.8
- 5: C1-C2-O3-C4 80°; C2-O3-C4-C5 -178°; C10-C11-O12-C13 -62°; C11-O12-C13-C14 -129°; C10-C11-S20-C21 -20°, 19.8

## C[C@@]1(Oc2ccccc2)C[C@]1(O[C@H]1CCCCOC1)S(C)(=O)=O

- 1: C1-C2-O3-C4 91°; C2-O3-C4-C5 169°; C10-C11-O12-C13 -63°; C11-O12-C13-C14 111°; C10-C11-S20-C21 -138°, 0.0
- 2: C1-C2-O3-C4 88°; C2-O3-C4-C5 -85°; C10-C11-O12-C13 -38°; C11-O12-C13-C14 175°; C10-C11-S20-C21 -132°, 10.4
- 3: C1-C2-O3-C4 92°; C2-O3-C4-C5 -13°; C10-C11-O12-C13 -35°; C11-O12-C13-C14 178°; C10-C11-S20-C21 -136°, 16.0
- 4: C1-C2-O3-C4 -63°; C2-O3-C4-C5 159°; C10-C11-O12-C13 -62°; C11-O12-C13-C14 114°; C10-C11-S20-C21 -47°, 18.6
- 5: C1-C2-O3-C4 88°; C2-O3-C4-C5 -10°; C10-C11-O12-C13 166°; C11-O12-C13-C14 165°; C10-C11-S20-C21 95°, 20.4

## CC(C)(C)[C@@H]1O[C@@H]1C1CCC1

- 1: C1-C2-C5-O6 -76°; O6-C7-C8-C9 101°, 0.0
- 2: C1-C2-C5-O6 -108°; O6-C7-C8-C9 81°, 4.0
- 3: C1-C2-C5-O6 161°; O6-C7-C8-C9 14°, 6.8
- 4: C1-C2-C5-O6 -3°; O6-C7-C8-C9 -17°, 13.0
- 5: C1-C2-C5-O6 164°; O6-C7-C8-C9 -121°, 27.3

## CC(C)(C)[C@@H]1O[C@H]1C1CCC1

- 1: C1-C2-C5-O6 48°; O6-C7-C8-C9 -63°, 0.0
- 2: C1-C2-C5-O6 169°; O6-C7-C8-C9 167°, 3.2
- 3: C1-C2-C5-O6 48°; O6-C7-C8-C9 -72°, 4.8
- 4: C1-C2-C5-O6 48°; O6-C7-C8-C9 54°, 5.7
- 5: C1-C2-C5-O6 48°; O6-C7-C8-C9 154°, 6.6